Conformers (computed, gas phase, atoms numbered as in the SMILES, hydrogens last, ±0.1 kcal/mol)

COC(=O)CC(=O)/C(=C/F)NC(=O)c1ccnc2cnccc12

conformer	shape	ΔE (kcal/mol)
1	C1-O2-C3-O4 -1°; O2-C3-C5-C6 178°; C3-C5-C6-O7 124°; C5-C6-C8-C9 156°; C6-C8-N11-C12 -56°	0.00
2	C1-O2-C3-O4 1°; O2-C3-C5-C6 -178°; C3-C5-C6-O7 -100°; C5-C6-C8-C9 -3°; C6-C8-N11-C12 -132°	1.23
3	C1-O2-C3-O4 0°; O2-C3-C5-C6 167°; C3-C5-C6-O7 -96°; C5-C6-C8-C9 -6°; C6-C8-N11-C12 -131°	1.25
4	C1-O2-C3-O4 1°; O2-C3-C5-C6 179°; C3-C5-C6-O7 -98°; C5-C6-C8-C9 -2°; C6-C8-N11-C12 -130°	1.72

COC(=O)CC(=O)[C@@]12CCCC[C@@]1(O)C[C@H](CCO)N2

conformer	shape	ΔE (kcal/mol)
1	C1-O2-C3-O4 -8°; O2-C3-C5-C6 -103°; C3-C5-C6-O7 -137°; C5-C6-C8-C9 64°; C12-C13-O14-H34 68°; C6 on C8 axial; N20 on C8 equatorial; O14 on C13 axial; C15 on C13 equatorial; hydrogen bond O19-H···O4 1.98 Å	0.00
2	C1-O2-C3-O4 0°; O2-C3-C5-C6 -130°; C3-C5-C6-O7 60°; C5-C6-C8-C9 71°; C12-C13-O14-H34 -38°; C6 on C8 axial; N20 on C8 equatorial; O14 on C13 axial; C15 on C13 equatorial; hydrogen bond O19-H···O14 1.87 Å; hydrogen bond N20-H···O19 2.23 Å	1.19
3	C1-O2-C3-O4 -1°; O2-C3-C5-C6 -121°; C3-C5-C6-O7 57°; C5-C6-C8-C9 71°; C12-C13-O14-H34 -38°; C6 on C8 axial; N20 on C8 equatorial; O14 on C13 axial; C15 on C13 equatorial; hydrogen bond O19-H···N20 2.06 Å	1.30
4	C1-O2-C3-O4 3°; O2-C3-C5-C6 67°; C3-C5-C6-O7 34°; C5-C6-C8-C9 76°; C12-C13-O14-H34 63°; C6 on C8 axial; N20 on C8 equatorial; O14 on C13 axial; C15 on C13 equatorial; hydrogen bond O19-H···N20 2.07 Å	1.33
5	C1-O2-C3-O4 9°; O2-C3-C5-C6 73°; C3-C5-C6-O7 -132°; C5-C6-C8-C9 56°; C12-C13-O14-H34 74°; C6 on C8 axial; N20 on C8 equatorial; O14 on C13 axial; C15 on C13 equatorial	3.68

COC(=O)CC(=O)N(C)c1cnno1

conformer	shape	ΔE (kcal/mol)
1	C1-O2-C3-O4 2°; O2-C3-C5-C6 173°; C3-C5-C6-O7 116°; C5-C6-N8-C9 172°; C6-N8-C10-C11 159°	0.00
2	C1-O2-C3-O4 1°; O2-C3-C5-C6 159°; C3-C5-C6-O7 -105°; C5-C6-N8-C9 -4°; C6-N8-C10-C11 -3°	0.61
3	C1-O2-C3-O4 0°; O2-C3-C5-C6 48°; C3-C5-C6-O7 -115°; C5-C6-N8-C9 0°; C6-N8-C10-C11 -4°	0.98
4	C1-O2-C3-O4 1°; O2-C3-C5-C6 59°; C3-C5-C6-O7 -112°; C5-C6-N8-C9 3°; C6-N8-C10-C11 -2°	1.05
5	C1-O2-C3-O4 -5°; O2-C3-C5-C6 -85°; C3-C5-C6-O7 2°; C5-C6-N8-C9 1°; C6-N8-C10-C11 1°	1.53